# Proton affinities, calculated (gas phase, 298.15 K, machine-learned potential, ±0.5 kcal/mol)

## O=C(O)c1csc(C(F)(F)F)n1

ion formed,atom,proton affinity (kcal/mol)
O=C(O)c1csc(C(F)(F)F)[nH+]1,N,204.3
OC(=[OH+])c1csc(C(F)(F)F)n1,O,195.4
O=C([OH2+])c1csc(C(F)(F)F)n1,O,175.3

## O=C1CCC(F)CC1CO

ion formed,atom,proton affinity (kcal/mol)
OCC1CC(F)CCC1=[OH+],O,206.0

## FC(F)(F)CSCC(F)(F)F

ion formed,atom,proton affinity (kcal/mol)
FC(F)(F)C[SH+]CC(F)(F)F,S,177.0

## CC(C)(C)c1ccnc(CO)n1

ion formed,atom,proton affinity (kcal/mol)
CC(C)(C)c1ccnc(CO)[nH+]1,N,226.8
CC(C)(C)c1cc[nH+]c(CO)n1,N,226.0

## Cc1ccc(C2COCO2)cc1

ion formed,atom,proton affinity (kcal/mol)
Cc1ccc(C2COC[OH+]2)cc1,O,198.7
Cc1ccc(C2C[OH+]CO2)cc1,O,193.9

## CN(C)c1cnccc1F

ion formed,atom,proton affinity (kcal/mol)
CN(C)c1c[nH+]ccc1F,N,229.3
C[NH+](C)c1cnccc1F,N,219.5

## CC#CC=CC=C=O

ion formed,atom,proton affinity (kcal/mol)
CC#CC=CC=C=[OH+],O,164.3

## CC(=O)Oc1ccc2ccc(Cl)nc2c1

ion formed,atom,proton affinity (kcal/mol)
CC(=O)Oc1ccc2ccc(Cl)[nH+]c2c1,N,223.3
CC(=[OH+])Oc1ccc2ccc(Cl)nc2c1,O,198.6

## C=CSC(C=C)c1ccc(C(F)(F)F)cc1

ion formed,atom,proton affinity (kcal/mol)
C=C[SH+]C(C=C)c1ccc(C(F)(F)F)cc1,S,199.5

## FC(F)(F)C1CSCN1

ion formed,atom,proton affinity (kcal/mol)
FC(F)(F)C1CSC[NH2+]1,N,206.9
FC(F)(F)C1C[SH+]CN1,S,195.9